Geometry and vibrations (computed, gas phase, Å, at the energy minimum)

NCc1ncnc(/C=N\c2cnc3ccccc3n2)n1, C13H11N7:

Harmonic vibrations (cm^-1): 18, 34, 46, 53, 94, 119, 149, 171, 184, 231, 258, 280, 330, 371, 413, 421, 448, 460, 480, 496, 528, 538, 570, 600, 626, 646, 687, 700, 761, 778, 783, 784, 812, 826, 887, 894, 916, 920, 941, 964, 980, 995, 1004, 1009, 1014, 1016, 1035, 1138, 1140, 1147, 1154, 1196, 1213, 1228, 1266, 1284, 1294, 1314, 1361, 1376, 1392, 1396, 1412, 1418, 1436, 1456, 1476, 1502, 1535, 1580, 1600, 1610, 1620, 1657, 1675, 1711, 3042, 3110, 3154, 3177, 3188, 3194, 3198, 3208, 3214, 3502, 3584
Zero-point energy: 618.7 kJ/mol
Entropy at 298.15 K (vibrations below 60 cm^-1 counted as 60): 531.2 J/(mol K)
Rotational constants (GHz): 0.591, 0.284, 0.241

31
C13H11N7
N -1.51 0.28 1.73
C -1.24 1.70 1.86
C -0.46 2.35 0.74
N 0.19 3.48 1.02
C 0.83 4.03 -0.00
N 0.89 3.54 -1.24
C 0.23 2.40 -1.40
C 0.27 1.82 -2.77
N 0.13 0.60 -3.09
C 0.02 -0.39 -2.10
C -1.22 -1.10 -2.02
N -1.42 -2.03 -1.12
C -0.37 -2.31 -0.29
C -0.54 -3.28 0.72
C 0.51 -3.58 1.56
C 1.74 -2.91 1.43
C 1.93 -1.97 0.45
C 0.87 -1.64 -0.42
N 1.05 -0.66 -1.35
N -0.48 1.77 -0.46
H -0.65 -0.24 1.73
H -1.96 0.08 0.85
H -2.19 2.24 1.94
H -0.70 1.89 2.78
H 1.36 4.95 0.19
H 0.44 2.54 -3.57
H -2.02 -0.86 -2.70
H -1.49 -3.77 0.80
H 0.38 -4.32 2.34
H 2.55 -3.16 2.10
H 2.87 -1.44 0.33

NCc1ncnc2ccccc12, C9H9N3:

Harmonic vibrations (cm^-1): 40, 104, 168, 188, 194, 258, 320, 423, 455, 467, 511, 543, 559, 630, 653, 744, 769, 805, 833, 875, 881, 920, 949, 979, 987, 1009, 1027, 1042, 1116, 1150, 1184, 1190, 1191, 1269, 1294, 1308, 1374, 1394, 1404, 1422, 1438, 1476, 1494, 1538, 1611, 1620, 1664, 1681, 3036, 3075, 3187, 3187, 3197, 3208, 3215, 3507, 3579
Zero-point energy: 444.7 kJ/mol
Entropy at 298.15 K (vibrations below 60 cm^-1 counted as 60): 403.8 J/(mol K)
Rotational constants (GHz): 1.760, 0.797, 0.552

21
C9H9N3
N -0.40 1.65 -3.11
C 0.28 0.83 -2.13
C -0.44 0.61 -0.82
N -1.62 1.16 -0.67
C -2.26 0.95 0.52
N -1.83 0.26 1.54
C -0.61 -0.33 1.40
C -0.09 -1.09 2.47
C 1.14 -1.68 2.35
C 1.90 -1.54 1.17
C 1.42 -0.80 0.12
C 0.15 -0.18 0.22
H -0.60 2.55 -2.70
H -1.30 1.24 -3.31
H 0.49 -0.15 -2.57
H 1.26 1.27 -1.91
H -3.23 1.42 0.61
H -0.68 -1.19 3.36
H 1.54 -2.27 3.16
H 2.87 -2.01 1.09
H 2.00 -0.69 -0.79

NCc1ncncc1OCB(O)O, C6H10BN3O3:

Harmonic vibrations (cm^-1): 45, 76, 96, 122, 153, 182, 216, 239, 270, 325, 354, 395, 445, 468, 502, 520, 528, 574, 629, 629, 772, 793, 799, 874, 884, 909, 928, 954, 982, 1012, 1017, 1044, 1056, 1153, 1161, 1180, 1208, 1242, 1263, 1279, 1291, 1334, 1344, 1406, 1428, 1441, 1477, 1490, 1501, 1507, 1607, 1621, 1659, 3016, 3050, 3065, 3105, 3181, 3200, 3469, 3491, 3572, 3903
Zero-point energy: 475.1 kJ/mol
Entropy at 298.15 K (vibrations below 60 cm^-1 counted as 60): 454.6 J/(mol K)
Rotational constants (GHz): 1.431, 0.519, 0.403

23
C6H10BN3O3
N 1.77 0.10 1.46
C 0.47 0.01 2.15
C -0.48 -0.82 1.34
N -0.87 -2.00 1.81
C -1.70 -2.72 1.06
N -2.19 -2.37 -0.13
C -1.81 -1.19 -0.61
C -0.94 -0.36 0.10
O -0.53 0.86 -0.30
C -0.31 1.10 -1.70
B 1.11 1.81 -1.87
O 2.06 1.68 -0.93
O 1.41 2.53 -2.99
H 2.18 -0.82 1.39
H 2.41 0.65 2.03
H 0.08 1.02 2.25
H 0.53 -0.45 3.14
H -2.01 -3.68 1.45
H -2.21 -0.89 -1.57
H -1.15 1.68 -2.10
H -0.30 0.14 -2.24
H 1.81 1.13 -0.16
H 0.68 2.61 -3.60

NCc1ncnn1CC(F)(F)F, C5H7F3N4:

Harmonic vibrations (cm^-1): 39, 64, 88, 104, 174, 227, 249, 304, 329, 371, 401, 460, 538, 541, 646, 683, 686, 752, 818, 854, 877, 906, 957, 983, 995, 1065, 1097, 1180, 1198, 1206, 1230, 1287, 1307, 1310, 1326, 1370, 1412, 1434, 1455, 1481, 1513, 1532, 1576, 1663, 3051, 3098, 3102, 3167, 3274, 3504, 3591
Zero-point energy: 367.7 kJ/mol
Entropy at 298.15 K (vibrations below 60 cm^-1 counted as 60): 432.6 J/(mol K)
Rotational constants (GHz): 1.394, 0.759, 0.576

19
C5H7F3N4
N 1.88 -1.27 0.60
C 1.24 -1.10 -0.71
C 0.69 0.28 -0.85
N 1.01 1.14 -1.79
C 0.26 2.23 -1.47
N -0.49 2.11 -0.40
N -0.20 0.84 0.00
C -0.84 0.28 1.16
C -2.15 -0.40 0.82
F -2.69 -0.91 1.93
F -1.96 -1.42 -0.03
F -3.03 0.42 0.27
H 2.71 -0.70 0.65
H 2.17 -2.23 0.72
H 1.91 -1.25 -1.56
H 0.43 -1.82 -0.79
H 0.28 3.15 -2.04
H -1.05 1.08 1.86
H -0.17 -0.45 1.61

NCc1ncnn1CN, C4H9N5:

Harmonic vibrations (cm^-1): 52, 78, 132, 166, 233, 285, 317, 394, 441, 467, 665, 685, 724, 761, 868, 884, 902, 908, 987, 998, 1064, 1113, 1144, 1179, 1206, 1250, 1302, 1309, 1320, 1397, 1409, 1411, 1455, 1503, 1513, 1530, 1568, 1662, 1676, 3037, 3079, 3102, 3164, 3270, 3501, 3516, 3589, 3604
Zero-point energy: 399.7 kJ/mol
Entropy at 298.15 K (vibrations below 60 cm^-1 counted as 60): 388.6 J/(mol K)
Rotational constants (GHz): 1.952, 1.732, 1.032

18
C4H9N5
N 0.53 1.19 -1.97
C 1.34 0.76 -0.84
C 0.52 0.68 0.41
N 0.73 1.39 1.50
C -0.26 0.97 2.32
N -1.07 0.06 1.81
N -0.55 -0.12 0.57
C -1.13 -1.12 -0.32
N -0.88 -2.48 0.06
H 0.18 2.12 -1.80
H 1.09 1.23 -2.81
H 2.19 1.41 -0.61
H 1.75 -0.23 -1.07
H -0.41 1.35 3.32
H -2.20 -0.95 -0.33
H -0.73 -0.92 -1.31
H -1.22 -2.65 1.00
H 0.11 -2.69 0.06

NCc1ncnnc1C(F)F, C5H6F2N4:

Harmonic vibrations (cm^-1): 70, 78, 95, 152, 190, 260, 306, 339, 362, 401, 515, 573, 600, 636, 711, 755, 844, 872, 904, 946, 984, 1048, 1091, 1105, 1106, 1150, 1190, 1248, 1294, 1339, 1376, 1385, 1394, 1430, 1463, 1500, 1579, 1590, 1662, 3087, 3141, 3148, 3209, 3507, 3599
Zero-point energy: 324.4 kJ/mol
Entropy at 298.15 K (vibrations below 60 cm^-1 counted as 60): 409.0 J/(mol K)
Rotational constants (GHz): 1.512, 1.060, 0.734

17
C5H6F2N4
N -1.78 0.15 -1.61
C -0.40 -0.30 -1.54
C 0.04 -0.57 -0.12
N -0.25 -1.76 0.39
C 0.09 -1.95 1.67
N 0.67 -1.08 2.48
N 0.97 0.12 1.98
C 0.67 0.38 0.71
C 1.05 1.75 0.26
F 1.97 1.69 -0.74
F -0.03 2.40 -0.25
H -1.89 1.04 -1.14
H -2.39 -0.52 -1.17
H -0.30 -1.23 -2.09
H 0.24 0.45 -2.00
H -0.13 -2.91 2.10
H 1.46 2.34 1.08